## Conformers (calculated, gas phase, atoms numbered as in the SMILES, hydrogens last, machine-learned potential, ±0.1 kcal/mol)

### O=C[C@@]1(O[C@H]2C[C@@H]2O)CS[C@@H]2CCC[C@H]21

conformer,shape,relative energy (kcal/mol)
1,O1-C2-C3-O4 152°; C2-C3-O4-C5 -72°; C3-O4-C5-C6 -171°; C6-C7-O8-H21 71°,0.00
2,O1-C2-C3-O4 -148°; C2-C3-O4-C5 66°; C3-O4-C5-C6 -163°; C6-C7-O8-H21 73°,0.30
3,O1-C2-C3-O4 -157°; C2-C3-O4-C5 -169°; C3-O4-C5-C6 97°; C6-C7-O8-H21 -149°,0.44
4,O1-C2-C3-O4 -153°; C2-C3-O4-C5 66°; C3-O4-C5-C6 101°; C6-C7-O8-H21 75°,0.47
5,O1-C2-C3-O4 3°; C2-C3-O4-C5 -72°; C3-O4-C5-C6 -166°; C6-C7-O8-H21 69°,0.66

### O=C[C@@]1(O[C@H]2C[C@@H]2O)CS[C@H]2CCC[C@@H]21

conformer,shape,relative energy (kcal/mol)
1,O1-C2-C3-O4 -166°; C2-C3-O4-C5 74°; C3-O4-C5-C6 95°; C6-C7-O8-H21 73°,0.00
2,O1-C2-C3-O4 -4°; C2-C3-O4-C5 72°; C3-O4-C5-C6 95°; C6-C7-O8-H21 -145°,0.19
3,O1-C2-C3-O4 -7°; C2-C3-O4-C5 96°; C3-O4-C5-C6 -144°; C6-C7-O8-H21 75°,0.71
4,O1-C2-C3-O4 -3°; C2-C3-O4-C5 92°; C3-O4-C5-C6 -147°; C6-C7-O8-H21 -159°,1.72